# Enthalpies of isomers (computed, gas phase, 298.15 K)

## C9H14 (±0.008 eV)

isomer,relative enthalpy (eV)
C=C/C=C/C=C/C(C)C,0.000
C=C/C=C/C=C\C(C)C,0.053
C=C/C=C\C=C\C(C)C,0.063
C=C/C=C\C=C/C(C)C,0.125

## C6H10F2NO2P (±0.02 eV)

isomer,relative enthalpy (eV)
CP(C)/C=N/OC(=O)CC(F)F,0.000
CP(C)CC(=O)O/N=C/C(F)F,0.068

## C13H20F3NS2 (±0.013 eV)

isomer,relative enthalpy (eV)
CS[C@H]1C[C@@]2(SC)CCCC[C@H]2N1/C=C/C(F)(F)F,0.000
CS[C@H]1C[C@]2(SC)CCCC[C@@H]2N1/C=C/C(F)(F)F,0.091
CS[C@H]1C[C@]2(SC)CCCC[C@H]2N1/C=C/C(F)(F)F,0.184
CS[C@H]1C[C@]2(SC)CCCC[C@H]2N1/C=C\C(F)(F)F,0.489